Bond lengths and angles of C#C[C@H]1CN[C@@H](OC)C[C@H]1NC(=O)N1CCCSC1, calculated (isolated molecules, atoms numbered as in the SMILES, hydrogens last)

bond	length (Å)
C1#C2	1.207
C2-C3	1.463
C3-C4	1.539
C4-N5	1.455
N5-C6	1.456
C6-O7	1.398
O7-C8	1.417
C6-C9	1.519
C9-C10	1.522
C10-N11	1.451
N11-C12	1.377
C12=O13	1.221
C12-N14	1.384
N14-C15	1.459
C15-C16	1.538
C16-C17	1.524
C17-S18	1.821
S18-C19	1.841
C10-C3	1.544
C19-N14	1.432

angle	value (degrees)
C1-C2-C3	177.7
C2-C3-C4	110.9
C2-C3-C10	110.6
C4-C3-C10	109.1
C3-C4-N5	113.4
C4-N5-C6	110.9
N5-C6-O7	110.5
N5-C6-C9	113.2
O7-C6-C9	107.4
C6-O7-C8	113.0
C6-C9-C10	110.4
C9-C10-N11	109.3
C9-C10-C3	111.0
N11-C10-C3	113.1